**Tautomers, calculated (isolated molecules, 298.15 K, ±0.018 eV)**

| tautomer A | tautomer B | ΔH (A to B) (eV) | ΔG (A to B) (eV) |
| --- | --- | --- | --- |
| COCCC(O)=CCO | COCCC(=O)CCO | -0.471 | -0.447 |
| COCC=C(O)CCO | COCCC(=O)CCO | -0.404 | -0.419 |